## Isomers of C11H11NO, computed (isolated molecules, 298.15 K, machine-learned potential, ±0.2 kcal/mol)

isomer,enthalpy above the lowest of these (kcal/mol)
COc1ccc(/C=C\CC#N)cc1,1.9
COc1ccc(/C=C/CC#N)cc1,0.0